**Isomers (calculated, gas phase, 298.15 K)**

**C14H28N2O2Si (±0.8 kcal/mol)**

isomer: ΔH relative to the lowest isomer listed (kcal/mol)
- CN1[C@@H](OCC2CCC2)CC[C@H]1[Si](C)(C)CC(N)=O: 0.0
- C[Si](C)(C)[C@@H]1CNC[C@@H](OCO[C@]23CCN[C@H]2C3)C1: 29.5

**C6H8N2O (±0.19 kcal/mol)**

- Cc1ccc(/C=N\O)[nH]1: 0.0
- Cc1ccc(/C=N/O)[nH]1: 1.1